Computed conformers (isolated molecules, atoms numbered as in the SMILES, hydrogens last, machine-learned potential, ±0.4 kJ/mol)

CN(/C(Br)=N/O)c1cnncn1:

| conformer | shape | relative energy (kJ/mol) |
| --- | --- | --- |
| 1 | C1-N2-C3-Br4 63°; C3-N5-O6-H16 -179°; C1-N2-C7-C8 -174° | 0.0 |
| 2 | C1-N2-C3-Br4 -67°; C3-N5-O6-H16 180°; C1-N2-C7-C8 171° | 0.0 |
| 3 | C1-N2-C3-Br4 70°; C3-N5-O6-H16 0°; C1-N2-C7-C8 -172° | 7.2 |
| 4 | C1-N2-C3-Br4 -89°; C3-N5-O6-H16 -178°; C1-N2-C7-C8 -7° | 8.3 |

CN(/C(Br)=N\O)c1cnncn1:

| conformer | shape | relative energy (kJ/mol) |
| --- | --- | --- |
| 1 | C1-N2-C3-Br4 -55°; C3-N5-O6-H16 -179°; C1-N2-C7-C8 171° | 0.0 |
| 2 | C1-N2-C3-Br4 52°; C3-N5-O6-H16 178°; C1-N2-C7-C8 -170° | 0.1 |
| 3 | C1-N2-C3-Br4 -112°; C3-N5-O6-H16 177°; C1-N2-C7-C8 -174° | 2.9 |

CCOC#Cn1nnnc1C(C)=O:

| conformer | shape | relative energy (kJ/mol) |
| --- | --- | --- |
| 1 | C1-C2-O3-C4 -69°; N9-C10-C11-C12 -8° | 0.0 |
| 2 | C1-C2-O3-C4 -70°; N9-C10-C11-C12 9° | 2.9 |
| 3 | C1-C2-O3-C4 179°; N9-C10-C11-C12 9° | 2.9 |
| 4 | C1-C2-O3-C4 -70°; N9-C10-C11-C12 8° | 3.3 |
| 5 | C1-C2-O3-C4 180°; N9-C10-C11-C12 0° | 4.5 |

NC(=O)[C@H]1OCN[C@H]1SCF:

| conformer | shape | relative energy (kJ/mol) |
| --- | --- | --- |
| 1 | H12-N1-C2-O3 -174°; N1-C2-C4-O5 -14°; N7-C8-S9-C10 -62°; C8-S9-C10-F11 -72° | 0.0 |
| 2 | H12-N1-C2-O3 3°; N1-C2-C4-O5 -2°; N7-C8-S9-C10 -150°; C8-S9-C10-F11 72° | 2.1 |
| 3 | H12-N1-C2-O3 -3°; N1-C2-C4-O5 -10°; N7-C8-S9-C10 -77°; C8-S9-C10-F11 70° | 3.0 |
| 4 | H12-N1-C2-O3 11°; N1-C2-C4-O5 -10°; N7-C8-S9-C10 28°; C8-S9-C10-F11 79° | 6.3 |
| 5 | H12-N1-C2-O3 170°; N1-C2-C4-O5 -2°; N7-C8-S9-C10 -171°; C8-S9-C10-F11 -103° | 11.2 |